# Conformers of CP(C)c1ccc(S[C@@H]2CC[C@@H]3CCCS[C@@H]3N2)s1, computed (isolated molecules, atoms numbered as in the SMILES, hydrogens last, from a machine-learned potential, ±0.004 eV)

{"conformer": "1", "shape": "C1-P2-C4-C5 119°; C6-C7-S8-C9 71°; C7-S8-C9-C10 54°; S8 on C9 equatorial; C13 on C12 axial; S16 on C17 equatorial; C11 on C12 equatorial; N18 on C17 axial", "energy_above_the_lowest_ev": 0.000}
{"conformer": "2", "shape": "C1-P2-C4-C5 36°; C6-C7-S8-C9 -114°; C7-S8-C9-C10 54°; S8 on C9 equatorial; C13 on C12 axial; S16 on C17 equatorial; C11 on C12 equatorial; N18 on C17 axial", "energy_above_the_lowest_ev": 0.017}
{"conformer": "3", "shape": "C1-P2-C4-C5 15°; C6-C7-S8-C9 78°; C7-S8-C9-C10 57°; S8 on C9 equatorial; C13 on C12 axial; S16 on C17 equatorial; C11 on C12 equatorial; N18 on C17 axial", "energy_above_the_lowest_ev": 0.060}
{"conformer": "4", "shape": "C1-P2-C4-C5 -155°; C6-C7-S8-C9 75°; C7-S8-C9-C10 57°; S8 on C9 equatorial; C13 on C12 axial; S16 on C17 equatorial; C11 on C12 equatorial; N18 on C17 axial", "energy_above_the_lowest_ev": 0.069}
{"conformer": "5", "shape": "C1-P2-C4-C5 133°; C6-C7-S8-C9 -83°; C7-S8-C9-C10 -76°; S8 on C9 equatorial; C13 on C12 axial; S16 on C17 equatorial; C11 on C12 equatorial; N18 on C17 axial", "energy_above_the_lowest_ev": 0.076}